Calculated bond lengths and angles (gas phase, atoms numbered as in the SMILES, hydrogens last)

O=C(O)NC(=S)NBr

bond,length (Å)
O1=C2,1.212
C2-O3,1.341
C2-N4,1.363
N4-C5,1.400
C5=S6,1.643
C5-N7,1.340
N7-Br8,1.822

angle,value (degrees)
O1-C2-O3,123.6
O1-C2-N4,126.4
O3-C2-N4,110.0
C2-N4-C5,127.8
N4-C5-S6,119.3
N4-C5-N7,113.7
S6-C5-N7,127.0
C5-N7-Br8,122.2

COC(=O)[C@@H]1C[C@@H](NC(=O)NC2CCCC2)[C@@H](S(N)(=O)=O)C1

bond,length (Å)
C1-O2,1.433
O2-C3,1.341
C3=O4,1.206
C3-C5,1.506
C5-C6,1.536
C6-C7,1.530
C7-N8,1.453
N8-C9,1.382
C9=O10,1.220
C9-N11,1.367
N11-C12,1.449
C12-C13,1.526
C13-C14,1.542
C14-C15,1.549
C15-C16,1.528
C7-C17,1.536
C17-S18,1.789
S18-N19,1.633
S18=O20,1.430
S18=O21,1.427
C17-C22,1.531
C22-C5,1.552
C16-C12,1.527

angle,value (degrees)
C1-O2-C3,114.6
O2-C3-O4,123.4
O2-C3-C5,110.8
O4-C3-C5,125.8
C3-C5-C6,113.1
C3-C5-C22,109.3
C6-C5-C22,106.2
C5-C6-C7,105.7
C6-C7-N8,111.4
C6-C7-C17,105.2
N8-C7-C17,116.6
C7-N8-C9,118.2
N8-C9-O10,121.7
N8-C9-N11,115.0

COC(=O)[C@@H]1C[C@H](NC(=O)NC2CCCC2)[C@H](S(N)(=O)=O)C1

bond,length (Å)
C1-O2,1.436
O2-C3,1.333
C3=O4,1.213
C3-C5,1.505
C5-C6,1.549
C6-C7,1.532
C7-N8,1.442
N8-C9,1.359
C9=O10,1.233
C9-N11,1.363
N11-C12,1.447
C12-C13,1.530
C13-C14,1.525
C14-C15,1.546
C15-C16,1.543
C7-C17,1.545
C17-S18,1.777
S18-N19,1.627
S18=O20,1.432
S18=O21,1.431
C17-C22,1.529
C22-C5,1.556
C16-C12,1.529

angle,value (degrees)
C1-O2-C3,114.8
O2-C3-O4,123.0
O2-C3-C5,112.5
O4-C3-C5,124.5
C3-C5-C6,112.1
C3-C5-C22,109.6
C6-C5-C22,105.3
C5-C6-C7,106.1
C6-C7-N8,109.3
C6-C7-C17,99.9
N8-C7-C17,114.8
C7-N8-C9,121.9
N8-C9-O10,122.6
N8-C9-N11,115.9

c1ccc2[nH]c(CCC[C@@H]3CCCC[C@@H]4CCSC[C@H]34)nc2c1

bond,length (Å)
C1:C2,1.405
C2:C3,1.387
C3:C4,1.391
C4:N5,1.379
N5:C6,1.374
C6-C7,1.490
C7-C8,1.536
C8-C9,1.528
C9-C10,1.537
C10-C11,1.537
C11-C12,1.531
C12-C13,1.531
C13-C14,1.531
C14-C15,1.534
C15-C16,1.533
C16-C17,1.520
C17-S18,1.806
S18-C19,1.807
C19-C20,1.530
C6:N21,1.309
N21:C22,1.387
C22:C23,1.395
C23:C1,1.386
C22:C4,1.405
C20-C10,1.544
C20-C15,1.538

angle,value (degrees)
C2-C1-C23,121.4
C1-C2-C3,121.5
C2-C3-C4,116.6
C3-C4-N5,132.8
C3-C4-C22,122.7
N5-C4-C22,104.5
C4-N5-C6,107.3
N5-C6-C7,121.8
N5-C6-N21,112.7
C7-C6-N21,125.6
C6-C7-C8,115.3
C7-C8-C9,114.9
C8-C9-C10,118.1
C9-C10-C11,108.5

c1ccc2[nH]c(CCC[C@@H]3CCCC[C@H]4CCSC[C@@H]34)nc2c1

bond,length (Å)
C1:C2,1.405
C2:C3,1.387
C3:C4,1.392
C4:N5,1.378
N5:C6,1.372
C6-C7,1.490
C7-C8,1.532
C8-C9,1.531
C9-C10,1.542
C10-C11,1.541
C11-C12,1.526
C12-C13,1.525
C13-C14,1.524
C14-C15,1.528
C15-C16,1.531
C16-C17,1.521
C17-S18,1.808
S18-C19,1.814
C19-C20,1.536
C6:N21,1.309
N21:C22,1.387
C22:C23,1.396
C23:C1,1.386
C22:C4,1.406
C20-C10,1.550
C20-C15,1.551

angle,value (degrees)
C2-C1-C23,121.5
C1-C2-C3,121.4
C2-C3-C4,116.7
C3-C4-N5,132.5
C3-C4-C22,122.7
N5-C4-C22,104.8
C4-N5-C6,106.9
N5-C6-C7,121.5
N5-C6-N21,113.1
C7-C6-N21,125.4
C6-C7-C8,113.7
C7-C8-C9,113.8
C8-C9-C10,116.8
C9-C10-C11,107.2

c1ccc2[nH]c(CCC[C@@H]3CCCC[C@H]4CCSC[C@H]34)nc2c1

bond,length (Å)
C1:C2,1.405
C2:C3,1.387
C3:C4,1.391
C4:N5,1.380
N5:C6,1.373
C6-C7,1.489
C7-C8,1.537
C8-C9,1.528
C9-C10,1.530
C10-C11,1.536
C11-C12,1.529
C12-C13,1.527
C13-C14,1.530
C14-C15,1.534
C15-C16,1.530
C16-C17,1.521
C17-S18,1.804
S18-C19,1.807
C19-C20,1.528
C6:N21,1.309
N21:C22,1.388
C22:C23,1.395
C23:C1,1.386
C22:C4,1.404
C20-C10,1.541
C20-C15,1.537

angle,value (degrees)
C2-C1-C23,121.4
C1-C2-C3,121.6
C2-C3-C4,116.5
C3-C4-N5,132.8
C3-C4-C22,122.6
N5-C4-C22,104.6
C4-N5-C6,107.3
N5-C6-C7,122.3
N5-C6-N21,112.7
C7-C6-N21,124.9
C6-C7-C8,112.6
C7-C8-C9,114.0
C8-C9-C10,114.6
C9-C10-C11,112.8